Calculated positions (Å) and forces (eV/Å, ±0.009), distorted molecules. Atoms in the order of the SMILES, hydrogens last

C#CC[C@H](O)[C@H](O)CB(O)O:

Energy above the relaxed shape: 0.440 eV

atom x y z Fx Fy Fz
C1 -2.343 2.555 2.052 -0.005 -0.002 0.008
C2 -1.897 1.465 1.796 -0.022 0.021 0.004
C3 -1.288 0.188 1.432 0.013 0.036 -0.025
C4 0.135 0.409 0.912 0.092 -0.131 -0.050
O5 0.135 1.271 -0.207 4.019 -7.407 -2.084
C6 0.786 -0.899 0.494 0.003 0.002 0.044
O7 2.195 -0.636 0.411 -0.002 0.003 -0.001
C8 0.254 -1.457 -0.820 -0.021 0.003 0.018
B9 0.606 -0.631 -2.127 0.027 0.019 -0.005
O10 -0.288 -0.680 -3.157 -0.014 0.004 -0.009
O11 1.788 0.013 -2.320 0.002 -0.016 0.007
H12 -2.759 3.502 2.295 0.008 -0.012 -0.004
H13 -1.891 -0.289 0.660 -0.009 -0.012 -0.004
H14 -1.265 -0.471 2.301 0.010 -0.007 0.002
H15 0.742 0.834 1.718 -0.014 0.005 -0.031
H16 -0.263 1.986 0.013 -4.092 7.504 2.158
H17 0.615 -1.610 1.310 0.003 0.003 -0.017
H18 2.644 -1.479 0.310 0.003 -0.001 0.002
H19 0.668 -2.464 -0.948 -0.001 -0.004 -0.004
H20 -0.826 -1.599 -0.756 -0.002 -0.007 -0.005
H21 0.034 -0.183 -3.912 0.002 -0.008 0.004
H22 2.268 0.075 -1.487 -0.003 0.005 -0.008

COc1ccc([C@H]2C=C(CCl)C2)cc1:

Energy above the relaxed shape: 0.659 eV

atom x y z Fx Fy Fz
C1 -3.246 0.291 3.682 -1.824 -0.907 -0.502
O2 -3.188 -0.163 2.318 0.331 0.225 0.716
C3 -1.966 -0.049 1.711 -1.338 -0.124 0.252
C4 -1.927 -0.476 0.403 0.856 -0.390 -1.386
C5 -0.737 -0.401 -0.325 -0.431 0.924 3.038
C6 0.407 0.127 0.291 0.354 0.777 -0.752
C7 1.674 0.243 -0.535 0.775 -0.233 3.322
C8 2.076 -0.993 -1.256 0.493 -0.265 -2.322
C9 2.057 -0.350 -2.464 0.968 -2.244 -0.190
C10 2.366 -0.802 -3.886 -1.119 -0.451 2.314
Cl11 0.929 -0.585 -4.876 -0.442 0.028 -0.514
C12 1.678 0.937 -1.864 -2.612 1.912 -1.642
C13 0.339 0.627 1.591 -2.355 -1.887 -1.330
C14 -0.856 0.473 2.302 1.159 1.179 1.534
H15 -3.082 1.361 3.736 0.288 0.105 0.139
H16 -4.320 0.085 3.975 1.340 0.236 -0.174
H17 -2.574 -0.298 4.312 -0.037 0.296 -0.025
H18 -2.800 -0.893 -0.061 -0.349 -0.026 0.024
H19 -0.691 -0.704 -1.306 0.033 -0.761 -2.074
H20 2.471 0.607 0.157 -0.412 -0.114 -0.516
H21 2.347 -2.019 -1.030 -0.234 0.131 0.395
H22 3.132 -0.226 -4.278 1.359 1.178 -0.935
H23 2.668 -1.841 -3.913 -0.141 -0.159 0.067
H24 2.343 1.781 -2.019 0.129 0.091 0.142
H25 0.619 1.250 -2.169 1.376 -0.141 0.342
H26 1.153 0.977 2.102 2.025 0.987 0.881
H27 -0.855 0.842 3.346 -0.196 -0.364 -0.802

C=CC[C@H](O)/C=C/OC:

Energy above the relaxed shape: 11.058 eV

atom x y z Fx Fy Fz
C1 -0.601 -2.979 2.608 7.004 7.717 -15.234
C2 -1.170 -2.195 1.522 31.999 -9.119 5.451
C3 -0.449 -1.368 0.571 3.084 -3.439 -2.564
C4 -0.790 0.076 0.481 1.087 -0.077 -1.246
O5 -2.189 0.229 0.356 1.088 -3.337 1.135
C6 0.047 0.736 -0.604 0.198 4.804 7.995
C7 0.823 1.804 -0.512 3.014 3.973 7.075
O8 1.831 2.579 -1.313 -4.321 -1.541 6.358
C9 1.586 2.120 -2.488 8.233 -3.420 -5.006
H10 -1.043 -3.238 3.303 -8.079 -4.943 11.477
H11 0.494 -3.011 2.662 -0.487 -0.168 -0.150
H12 -1.901 -2.006 1.530 -31.597 7.063 0.609
H13 -0.876 -1.874 -0.327 0.764 0.652 -0.547
H14 0.759 -1.647 0.565 -3.107 1.193 0.046
H15 -0.365 0.457 1.326 0.232 1.676 3.028
H16 -2.293 1.064 0.045 -0.899 3.701 -1.297
H17 0.012 0.329 -1.391 -0.796 -5.734 -11.098
H18 0.981 2.250 0.806 -0.587 -1.130 -4.262
H19 2.165 2.794 -3.178 0.507 -1.215 0.187
H20 1.860 0.921 -2.610 0.108 2.700 0.115
H21 0.789 2.133 -3.001 -7.446 0.641 -2.072

C(=C/[C@H]1C[C@H]1c1ccncc1)/C1CCC1:

Energy above the relaxed shape: 9.681 eV

atom x y z Fx Fy Fz
C1 -1.470 -0.864 -0.289 4.846 7.447 -3.553
C2 -0.799 0.462 0.052 -1.158 -7.042 -3.734
C3 0.302 1.029 -0.746 -2.079 4.276 3.610
C4 0.171 2.714 -0.576 9.157 -4.671 -7.764
C5 1.348 1.954 -0.080 -2.171 -1.831 1.692
C6 1.567 1.614 1.350 0.230 2.115 3.467
C7 2.128 0.454 1.790 -1.237 4.045 4.735
C8 2.315 0.395 3.285 -1.791 3.894 -5.284
N9 2.020 1.320 4.108 -1.468 1.077 2.849
C10 1.277 2.483 3.780 10.294 -15.758 -14.964
C11 1.215 2.634 2.495 -2.866 1.642 -8.127
C12 -1.252 -1.502 -1.611 4.920 -0.606 -0.144
C13 -2.280 -2.096 -2.531 -3.686 6.989 1.116
C14 -1.613 -3.381 -2.562 1.431 -0.332 -5.473
C15 -0.720 -3.061 -1.432 0.737 3.784 -2.657
H16 -1.895 -1.399 0.419 -2.475 -2.047 3.339
H17 -0.947 0.654 1.031 -0.147 1.338 3.008
H18 0.442 0.717 -1.688 0.589 -0.986 -3.014
H19 0.430 3.249 -1.501 -0.608 -0.122 0.556
H20 -0.497 3.016 -0.043 -7.491 3.259 6.130
H21 2.257 1.938 -0.582 1.255 0.535 -1.187
H22 2.345 -0.317 1.213 1.001 -3.399 -2.502
H23 2.552 -0.473 3.642 2.100 -4.780 2.254
H24 0.995 2.957 4.372 -7.522 13.004 16.337
H25 0.588 3.499 1.972 1.433 -1.443 1.498
H26 -0.467 -0.944 -2.318 -1.387 -0.998 1.881
H27 -2.535 -1.111 -3.268 0.694 -3.560 0.451
H28 -3.148 -1.940 -1.882 -0.671 -1.277 -0.276
H29 -2.297 -4.187 -2.647 -0.011 -1.262 0.357
H30 -1.044 -3.275 -3.507 -0.081 -0.959 0.079
H31 0.263 -3.361 -1.225 1.588 -0.178 -0.761
H32 -1.243 -3.475 -0.753 -3.425 -2.154 6.083

C#C/C=C(\C)C=C:

Energy above the relaxed shape: 0.211 eV

atom x y z Fx Fy Fz
C1 1.862 -2.611 -1.305 1.314 -0.840 -1.067
C2 0.956 -2.048 -0.762 -1.233 1.086 1.209
C3 -0.079 -1.369 -0.022 0.955 1.155 -0.966
C4 -0.189 -0.008 0.115 0.086 -1.262 0.210
C5 0.843 0.942 -0.427 -1.910 -0.680 -1.856
C6 -1.360 0.471 0.860 0.593 1.512 -0.438
C7 -1.607 1.784 1.096 -0.443 -1.967 0.231
H8 2.646 -3.094 -1.866 -0.445 0.237 0.372
H9 -0.846 -1.971 0.375 -0.754 -0.691 0.449
H10 1.615 0.386 -0.970 -0.150 0.393 0.219
H11 0.294 1.646 -1.109 0.685 -0.578 0.288
H12 1.212 1.537 0.341 1.013 0.951 1.384
H13 -2.062 -0.264 1.181 -0.297 -0.436 0.274
H14 -0.960 2.529 0.755 0.882 1.019 -0.416
H15 -2.467 2.084 1.658 -0.296 0.101 0.108

C/C(=C/c1ccc(C(F)(F)F)cc1)[Si](C)(C)C:

Energy above the relaxed shape: 1.788 eV

atom x y z Fx Fy Fz
C1 -3.489 0.421 0.554 -0.460 0.351 -0.396
C2 -2.009 0.286 0.280 -1.502 1.693 -0.195
C3 -1.456 1.086 -0.647 0.279 -0.235 0.102
C4 -0.020 1.127 -1.000 0.095 0.031 0.076
C5 0.935 1.506 -0.056 -0.017 -0.018 -0.048
C6 2.287 1.517 -0.375 -0.042 0.020 0.022
C7 2.694 1.156 -1.653 0.020 -0.001 -0.016
C8 4.155 1.105 -1.983 -0.020 -0.056 0.043
F9 4.389 1.368 -3.273 0.002 0.014 -0.037
F10 4.674 -0.108 -1.736 -0.004 0.030 -0.007
F11 4.863 1.982 -1.262 0.007 0.009 -0.001
C12 1.754 0.801 -2.616 -0.019 0.010 0.046
C13 0.405 0.798 -2.290 -0.054 0.026 0.021
Si14 -1.374 -0.913 1.431 5.932 -3.650 -4.275
C15 -2.380 -2.382 1.640 -1.603 -0.400 0.824
C16 -0.417 -0.415 2.838 -0.101 0.961 1.959
C17 0.243 -1.888 0.221 -1.569 0.944 1.118
H18 -3.929 1.228 -0.033 -0.101 -0.012 0.031
H19 -3.672 0.633 1.610 -0.063 0.048 0.042
H20 -4.022 -0.503 0.325 -0.030 -0.001 -0.012
H21 -2.093 1.773 -1.201 -0.070 -0.146 -0.042
H22 0.610 1.797 0.933 0.016 0.000 0.011
H23 3.020 1.809 0.363 -0.001 0.000 -0.004
H24 2.076 0.531 -3.611 -0.003 -0.005 -0.008
H25 -0.327 0.518 -3.035 0.002 -0.013 -0.010
H26 -1.906 -3.209 2.172 0.192 0.317 -0.021
H27 -2.843 -2.790 0.739 0.152 0.296 -0.007
H28 -3.175 -1.991 2.276 -0.679 -0.606 0.254
H29 0.408 0.278 2.677 -0.214 -0.060 -0.282
H30 -1.186 0.106 3.411 0.283 0.346 0.833
H31 -0.045 -1.236 3.454 -0.197 -0.059 -0.213
H32 -0.131 -2.181 -0.761 -0.128 0.047 0.001
H33 1.110 -1.247 0.071 -0.004 0.095 0.067
H34 0.576 -2.794 0.734 -0.100 0.026 0.126

O=C(/C=C/C(O)O)[C@H]1CO1:

Energy above the relaxed shape: 8.705 eV

atom x y z Fx Fy Fz
O1 -2.378 0.212 0.567 2.670 3.231 -4.200
C2 -1.519 0.667 -0.334 0.279 -7.019 6.269
C3 -0.064 -0.058 -0.177 -11.243 -1.982 13.485
C4 0.041 -0.789 1.317 9.208 2.547 -14.013
C5 1.260 -1.638 1.547 -0.571 3.028 -1.159
O6 0.836 -3.004 1.763 3.702 3.645 6.080
O7 2.169 -1.236 0.308 2.936 -5.205 5.601
C8 -1.727 1.323 -1.547 3.660 3.186 1.260
C9 -0.529 2.534 -1.675 -4.608 -3.667 -2.818
O10 -0.679 1.195 -2.419 -0.281 2.260 -1.222
H11 0.654 0.003 -0.717 8.629 0.688 -6.606
H12 -0.647 -0.808 1.888 -9.071 -0.055 7.143
H13 1.871 -1.139 2.322 -0.535 -1.353 0.438
H14 0.634 -3.173 0.945 -2.308 -2.421 -7.131
H15 3.045 -1.818 0.947 -2.983 2.674 -3.805
H16 -2.563 1.902 -1.639 -2.671 0.622 -1.513
H17 0.359 2.491 -1.233 3.109 -0.003 2.383
H18 -0.901 3.402 -2.197 0.080 -0.175 -0.193